# Geometry (computed, isolated molecules, Å, at the energy minimum)

38
C16H17N3O2
H -0.336 2.811 2.134
O 2.458 0.368 1.893
H 2.865 -0.752 -3.179
C 2.339 -0.642 -1.088
H 0.990 1.868 2.283
C -1.167 1.246 -2.417
C 0.977 0.192 -2.870
H 0.685 -4.163 2.652
H -3.632 2.669 -4.863
H -1.277 1.378 -3.480
H -1.742 0.836 2.262
H 1.129 -2.133 3.812
N 0.003 1.930 2.501
C 1.419 -0.236 -0.147
C -3.408 2.317 -1.910
H 0.469 -2.372 0.154
C 1.837 -0.481 1.275
C -1.935 1.461 -0.159
H 0.785 0.365 -3.920
C -0.721 0.826 1.879
H 3.243 -1.135 -0.757
N -3.917 2.660 -3.035
C 0.007 0.622 -1.931
O -3.106 2.347 -4.128
C -0.809 0.876 0.366
H 2.586 -1.160 3.510
C -2.147 1.667 -1.547
N 1.562 -1.717 1.808
C 0.402 -3.836 1.664
C 1.996 -1.999 3.164
H 2.592 -2.910 3.177
H -0.209 -4.494 1.068
H -0.285 -0.107 2.228
C 0.774 -2.661 1.148
C 2.126 -0.426 -2.461
H -2.706 1.792 0.528
H -4.062 2.574 -1.084
C 0.213 0.422 -0.533
SMILES: C=CN(C)C(=O)c1cccc2cc(/C=N\O)cc(CN)c12